Conformers, computed (gas phase, atoms numbered as in the SMILES, hydrogens last, ±0.1 kcal/mol):

**CC(=O)N[C@H]1CO[C@@H](O)C1**

conformer: shape | relative energy (kcal/mol)
1: C1-C2-N4-C5 -176°; C2-N4-C5-C6 84°; O7-C8-O9-H19 -54°; hydrogen bond N4-H···O9 2.22 Å | 0.00
2: C1-C2-N4-C5 -173°; C2-N4-C5-C6 81°; O7-C8-O9-H19 -53°; hydrogen bond N4-H···O9 2.22 Å | 0.03
3: C1-C2-N4-C5 13°; C2-N4-C5-C6 84°; O7-C8-O9-H19 -55°; hydrogen bond N4-H···O9 2.24 Å | 3.98

**O=S(=O)(O)OC1CCCC1**

1: O1-S2-O4-H11 163°; O1-S2-O5-C6 39°; S2-O5-C6-C7 -93° | 0.00
2: O1-S2-O4-H11 -29°; O1-S2-O5-C6 -175°; S2-O5-C6-C7 -155° | 0.02
3: O1-S2-O4-H11 30°; O1-S2-O5-C6 174°; S2-O5-C6-C7 -93° | 0.05
4: O1-S2-O4-H11 25°; O1-S2-O5-C6 166°; S2-O5-C6-C7 -171° | 1.02
5: O1-S2-O4-H11 -149°; O1-S2-O5-C6 40°; S2-O5-C6-C7 177° | 1.08

**C1C[C@H]2NC[C@H]3CSC[C@H]3[C@@H]2CN1**

conformer: shape; relative energy (kcal/mol)
1: differs in other angles; 0.00
2: differs in other angles; 0.48
3: differs in other angles; 0.91
4: differs in other angles; 6.20